**Computed reaction enthalpies from bond strengths (isolated molecules, 298.15 K, bond dissociation enthalpies in kJ/mol, from a machine-learned potential, ±2 kJ/mol)**

Cc1ccc(CSCC(=O)O)cc1 + hydrogen bromide (Br) → O=C(O)Br + CSCc1ccc(C)cc1: ΔH 41 kJ/mol
  broken: C-C in Cc1ccc(CSCC(=O)O)cc1 358, Br-H in hydrogen bromide (Br) 365
  formed: C-Br in O=C(O)Br 288, C-H in CSCc1ccc(C)cc1 394